**Conformers, calculated (isolated molecules, atoms numbered as in the SMILES, hydrogens last, machine-learned potential, ±0.4 kJ/mol)**

Sc1cc(-c2ccco2)on1

conformer: shape | ΔE (kJ/mol)
1: H12-S1-C2-C3 -180°; C3-C4-C5-C6 -180° | 0.0
2: H12-S1-C2-C3 1°; C3-C4-C5-C6 -180° | 5.0
3: H12-S1-C2-C3 -180°; C3-C4-C5-C6 -1° | 7.5
4: H12-S1-C2-C3 1°; C3-C4-C5-C6 0° | 12.9

Sc1cc([C@@H]2CO2)no1

1: H10-S1-C2-C3 153°; C3-C4-C5-C6 43° | 0.0
2: H10-S1-C2-C3 -160°; C3-C4-C5-C6 44° | 0.4
3: H10-S1-C2-C3 0°; C3-C4-C5-C6 43° | 2.9

Sc1cc(CCl)on1

1: H9-S1-C2-C3 -179°; C3-C4-C5-Cl6 56° | 0.0
2: H9-S1-C2-C3 12°; C3-C4-C5-Cl6 1° | 2.1

Sc1cc(Cc2ccccc2)no1

1: H14-S1-C2-C3 162°; C3-C4-C5-C6 -62°; C4-C5-C6-C7 -65° | 0.0
2: H14-S1-C2-C3 -156°; C3-C4-C5-C6 57°; C4-C5-C6-C7 68° | 0.0
3: H14-S1-C2-C3 0°; C3-C4-C5-C6 58°; C4-C5-C6-C7 63° | 2.8
4: H14-S1-C2-C3 0°; C3-C4-C5-C6 -55°; C4-C5-C6-C7 111° | 2.9